Tautomers, computed (isolated molecules, 298.15 K, ±2 kJ/mol)

{"tautomer_a": "CC(=O)Oc1nc(C(=O)O)cs1", "tautomer_b": "C=C(O)Oc1nc(C(=O)O)cs1", "delta_h_a_to_b_kj_per_mol": 94.0, "delta_g_a_to_b_kj_per_mol": 96.9}